Calculated electron affinities of radicals (gas phase, 298.15 K, ±0.5 kcal/mol):

radical: anion; electron affinity (kcal/mol)
[CH2]C(=O)CC(O)(CCOC)OC: [CH2-]C(=O)CC(O)(CCOC)OC; 57.1
COCC([O])OC: COCC([O-])OC; 57.7
COCCC(O)([CH]C(C)=O)OC: COCCC(O)([CH-]C(C)=O)OC; 60.0
COCCC([O])(CC(C)=O)OC: COCCC([O-])(CC(C)=O)OC; 70.0